Bond strengths of NNc1cnco1, computed (gas phase, 298.15 K, from a machine-learned potential, ±0.4 kcal/mol)

bond: radicals formed, bond dissociation enthalpy (kcal/mol)
- N-N: [NH2] (amino radical) + [NH]c1cnco1, 44.0
- C-N: [NH]N + [c]1cnco1, 91.9
- N-H: [NH]Nc1cnco1 + [H] (hydrogen atom), 82.9
- N-H: N[N]c1cnco1 + [H] (hydrogen atom), 70.5
- C-H: NNc1[c]nco1 + [H] (hydrogen atom), 119.8
- C-H: NNc1cn[c]o1 + [H] (hydrogen atom), 118.9